Acidities of CC#CC=NCC(C)=O, computed (gas phase, 298.15 K, from a machine-learned potential, ±0.5 kcal/mol)

ion formed	atom	deprotonation enthalpy (kcal/mol)
CC#CC=N[CH-]C(C)=O	C	345.4
[CH2-]C(=O)CN=CC#CC	C	362.5